Computed bond strengths of O=Cc1ccc(OS(=O)(=O)O)o1 (isolated molecules, 298.15 K, some bonds left out, machine-learned potential, ±0.02 eV)

bond: radicals formed, bond dissociation enthalpy (eV)
- C-H: O=Cc1c[c]c(OS(=O)(=O)O)o1 + [H], 5.301
- C-H: O=Cc1[c]cc(OS(=O)(=O)O)o1 + [H], 5.230
- C-C: [CH]=O + O=S(=O)(O)Oc1cc[c]o1, 4.617
- C-O: O=Cc1cc[c]o1 + [O]S(=O)(=O)O, 4.563
- O-S: O=Cc1ccc(O[S](=O)=O)o1 + [OH], 3.967
- C-H: O=[C]c1ccc(OS(=O)(=O)O)o1 + [H], 3.918
- O-S: [O]c1ccc(C=O)o1 + O=[S](=O)O, 1.637